Computed deprotonation enthalpies (isolated molecules, 298.15 K, ±2 kJ/mol):

CC(CC(=O)O)C(N)=O:

ion formed: atom; deprotonation enthalpy (kJ/mol)
CC(CC(=O)[O-])C(N)=O: O; 1388.8
CC([CH-]C(=O)O)C(N)=O: C; 1480.1
C[C-](CC(=O)O)C(N)=O: C; 1481.7

O=C(O)CNC[N+](=O)[O-]:

O=C([O-])CNC[N+](=O)[O-]: O; 1393.7
O=C(O)CN[CH-][N+](=O)[O-]: C; 1403.5
O=C(O)[CH-]NC[N+](=O)[O-]: C; 1494.9

CC(=O)C(C)CCCN:

[CH2-]C(=O)C(C)CCCN: C; 1510.6
CC(=O)[C-](C)CCCN: C; 1546.3
CC(=O)C(C)CCC[NH-]: N; 1619.7